Geometry, computed (gas phase, Å, at the energy minimum)

27
C12H11N3O
C -2.8781 -0.1089 0.4052
C -0.8624 1.5091 -0.8390
C 3.4644 -0.3983 0.7782
C 1.8197 1.0112 -0.2692
N 1.1430 -1.0159 0.8886
C 2.4059 -1.2352 1.1832
H -1.8882 1.7169 -1.1076
H -2.8883 0.8896 0.8397
C -3.6644 -0.0798 -0.8499
O -1.1657 -2.6478 1.3081
C -0.5468 0.3370 -0.1783
H -3.3798 -0.7797 1.1021
N -4.2524 -0.0681 -1.8457
H -0.3170 -2.2985 1.6164
H -0.5205 -2.1662 -0.5936
C -1.3532 -1.9944 0.0870
C 1.4527 2.1904 -0.9594
H -2.2584 -2.4129 -0.3536
H 3.9395 1.4105 -0.2598
H 4.4800 -0.6442 1.0503
H 2.2222 2.8863 -1.2635
N -1.5255 -0.5613 0.2329
C 3.1646 0.7258 0.0588
C 0.1317 2.4333 -1.2180
H 2.6121 -2.1165 1.7782
H -0.1654 3.3318 -1.7397
C 0.8300 0.0857 0.1488

Structure: N#CCN(CO)c1cccc2cccnc12

26
C8H13F3OS
C -0.8239 0.1029 -0.2754
C -0.9070 -0.3318 -2.7428
H 0.6796 -1.4532 -0.5296
H 0.5042 1.0499 2.9142
H -2.7330 1.7115 -2.6767
C -1.1189 0.7071 -1.6457
H 1.3532 1.6815 1.4881
H -1.1463 0.0901 -3.7182
C -2.5375 1.2585 -1.7054
C 0.5905 -0.4464 -0.1255
F 2.1224 -2.5629 2.7178
H -3.2639 0.4570 -1.5567
H 1.2996 0.1991 -0.6501
S -1.0159 1.3458 1.0751
O 2.3283 -0.7105 1.5028
F 3.9782 -1.4708 2.6638
F 2.2789 -0.6800 3.7306
C 2.6650 -1.3415 2.6310
H -1.5592 -1.1930 -2.5834
C 0.9249 -0.4139 1.3501
H 0.1218 -0.6876 -2.7755
H 0.3381 -1.1562 1.8923
H -0.4146 1.5316 -1.7924
H -2.7037 2.0167 -0.9410
H -1.5511 -0.6894 -0.0809
C 0.5906 0.9854 1.8337

Structure: CC(C)[C@H]1C[C@@H](OC(F)(F)F)CS1